# Geometry, computed (gas phase, Å, at the energy minimum)

## CC[C@@H]1CC[C@@](C#N)([C@H](N)N(C)C)CO1, C11H21N3O

36
C11H21N3O
C 1.6035 2.9212 0.3890
H 0.8521 1.8689 3.4590
H -0.4050 -2.7011 0.1802
H 1.7303 -3.6364 -1.8145
H 0.6718 3.5232 2.8320
H -1.1614 3.1390 0.1549
H -2.6023 -2.0376 -0.7197
H 2.6489 3.1181 0.6207
N -1.3269 2.5716 0.9768
C -0.4673 -2.2434 -0.8204
H 0.8372 -0.8715 0.9922
C 0.8164 -4.2211 -1.7391
H 1.0751 3.8845 0.3745
H 1.5536 2.4915 -0.6078
O 0.6760 -1.4135 -0.9984
C -0.4058 -3.3259 -1.8762
H -0.5655 0.9876 2.0357
H -2.5534 0.3863 0.0201
H -1.7003 -0.6882 1.1226
H -1.8203 -1.0053 -1.9161
H -1.3190 -3.9204 -1.8023
C -1.6921 -0.2718 0.1111
C -1.7321 -1.4058 -0.9035
C -0.2983 1.5598 1.1446
C 0.7937 -0.4213 -0.0079
H 0.8181 -4.7291 -0.7740
N -0.5161 1.8349 -2.3140
H -1.3768 3.1839 1.7790
C -0.3958 0.5507 -0.0251
N 1.0755 2.0006 1.3841
H 0.8316 -4.9820 -2.5177
H 1.7295 0.0973 -0.1889
H -0.4148 -2.8419 -2.8548
C 1.2145 2.5734 2.7114
H 2.2671 2.7692 2.9080
C -0.4418 1.2547 -1.3154

Rotational constants (GHz): 1.131, 0.347, 0.327

## C=C(CN)O/N=C/c1c(N)csc1CC(=O)c1ccccc1, C16H17N3O2S

39
C16H17N3O2S
H 4.0841 0.8976 -3.3981
C -2.1389 -1.5996 4.6561
H 0.0355 -3.2847 1.9456
H -1.6621 -4.6144 3.1823
H 1.4161 0.2982 -0.3007
C 0.5920 0.8220 -0.7774
N -1.9136 2.2427 -1.7714
C 2.8929 -0.3233 -4.5079
H 1.6932 1.0744 1.9408
C -1.1936 -0.8582 3.9555
C -0.3565 1.4239 1.4288
C -0.4303 1.4342 0.0493
S -1.6606 2.2699 2.1271
C -0.5817 -2.8284 2.7059
H -2.4794 3.0362 -2.0167
C 1.5540 0.0859 -3.9699
C -1.5288 -3.5645 3.4001
C -1.5863 2.1494 -0.4303
H 3.6429 1.5442 -4.8169
C -2.3337 2.6553 0.6002
C 0.6343 -0.7333 2.2056
H -2.7416 -1.1215 5.4145
H -0.4973 0.5211 -4.2602
C -2.3077 -2.9506 4.3788
H -1.0792 0.1916 4.1816
H -3.0445 -3.5249 4.9224
H -3.2511 3.2146 0.5322
O 1.4134 -1.3267 1.4862
H -1.1401 2.0753 -2.3966
H 0.5020 0.0518 -5.7552
C 0.4463 0.2374 -4.6941
N 3.9425 0.6835 -4.3766
H 2.7743 -0.5770 -5.5594
C -0.4074 -1.4684 2.9777
O 1.6595 0.2812 -2.6138
N 0.5295 0.8919 -2.0571
H 3.2248 -1.2235 -3.9896
H 0.5961 1.1287 3.3152
C 0.7009 0.7879 2.2862

Rotational constants (GHz): 0.389, 0.138, 0.115

## C[C@@H](C#N)c1ccco1, C7H7NO

16
C7H7NO
H -2.4162 -1.9157 -0.3952
H -1.4780 -0.3454 1.3228
N 0.3086 -2.9003 1.5456
H 2.6194 0.9779 -1.6916
H 2.0271 2.9783 0.0721
C -1.6958 -1.1486 -0.6692
C -0.1903 -1.9532 1.1089
C 0.1749 0.2822 0.2098
C 1.5406 2.0267 -0.0411
C -0.8401 -0.7602 0.5416
H -1.0637 -1.5304 -1.4668
H -0.0970 1.9976 1.5128
C 1.8656 1.0603 -0.9311
O 1.0409 -0.0138 -0.7957
C 0.4310 1.5160 0.7089
H -2.2270 -0.2712 -1.0314

Rotational constants (GHz): 3.230, 1.148, 1.070